Proton affinities of CC1([Si](C)(C)C)OCCO1 (calculated, gas phase, 298.15 K, ±2 kJ/mol):

ion formed: atom; proton affinity (kJ/mol)
CC1([Si](C)(C)C)OCC[OH+]1: O; 846.0